Computed acidities (gas phase, 298.15 K, ±0.5 kcal/mol)

CS(=O)(=O)CCCc1ccccc1

| ion formed | atom | deprotonation enthalpy (kcal/mol) |
| --- | --- | --- |
| [CH2-]S(=O)(=O)CCCc1ccccc1 | C | 364.0 |
| CS(=O)(=O)[CH-]CCc1ccccc1 | C | 366.1 |

CS(=O)(=O)CCO

| ion formed | atom | deprotonation enthalpy (kcal/mol) |
| --- | --- | --- |
| CS(=O)(=O)CC[O-] | O | 357.6 |
| [CH2-]S(=O)(=O)CCO | C | 359.4 |
| CS(=O)(=O)[CH-]CO | C | 360.3 |

CS(=O)(=O)CCS

| ion formed | atom | deprotonation enthalpy (kcal/mol) |
| --- | --- | --- |
| CS(=O)(=O)CC[S-] | S | 338.6 |
| CS(=O)(=O)[CH-]CS | C | 358.6 |
| [CH2-]S(=O)(=O)CCS | C | 361.5 |

CS(=O)(=O)CCc1ccc(N)cc1

| ion formed | atom | deprotonation enthalpy (kcal/mol) |
| --- | --- | --- |
| CS(=O)(=O)CCc1ccc([NH-])cc1 | N | 357.5 |
| [CH2-]S(=O)(=O)CCc1ccc(N)cc1 | C | 367.2 |
| CS(=O)(=O)[CH-]Cc1ccc(N)cc1 | C | 368.3 |

CS(=O)(=O)CCc1ccccc1

| ion formed | atom | deprotonation enthalpy (kcal/mol) |
| --- | --- | --- |
| [CH2-]S(=O)(=O)CCc1ccccc1 | C | 365.2 |
| CS(=O)(=O)[CH-]Cc1ccccc1 | C | 365.4 |

CS(=O)(=O)OCCC(F)(F)F

| ion formed | atom | deprotonation enthalpy (kcal/mol) |
| --- | --- | --- |
| [CH2-]S(=O)(=O)OCCC(F)(F)F | C | 355.6 |

CS(=O)CCC(=O)O

| ion formed | atom | deprotonation enthalpy (kcal/mol) |
| --- | --- | --- |
| CS(=O)CCC(=O)[O-] | O | 334.8 |
| CS(=O)C[CH-]C(=O)O | C | 349.9 |
| [CH2-]S(=O)CCC(=O)O | C | 353.7 |
| CS(=O)[CH-]CC(=O)O | C | 361.2 |

CS(=O)CCC(C)(C)C

| ion formed | atom | deprotonation enthalpy (kcal/mol) |
| --- | --- | --- |
| CS(=O)[CH-]CC(C)(C)C | C | 374.3 |
| [CH2-]S(=O)CCC(C)(C)C | C | 374.4 |